Computed isomers (gas phase, 298.15 K):

C8H15NO2 (±0.5 kcal/mol)

isomer: relative enthalpy (kcal/mol)
CC(=O)[C@@H]1CO[C@@H](N(C)C)C1: 29.7
N[C@@H]1[C@H]2CC[C@@H](CCO)O[C@@H]12: 44.4
COC(=O)[C@@H]1C[N@@]1C(C)(C)C: 34.0
C1CCO[C@@H]2NCO[C@@H]2CC1: 32.3
CO[C@@H]1CC[C@H](NC(C)=O)C1: 9.9
CC(C)(C)COC(=N)CC=O: 20.7
CN(/C=C/CCO)C[C@@H]1CO1: 66.5
CC(C)(C)[C@@H](C=O)CC(N)=O: 0.0
CC(=O)[C@@H](CC(C)(C)C)N=O: 61.9
NCCC(=O)C[C@@H](O)C1CC1: 35.9
CC(=O)O[C@@H]1CCC[C@@H]1CN: 2.7
C=CCCOC(=N)CCOC: 46.1

C12H16O2 (±0.2 kcal/mol)

COCc1cccc(/C=C\CCO)c1: 1.7
COCc1cccc(/C=C/CCO)c1: 0.0

C11H8FN (±0.2 kcal/mol)

C#C/C=C\C=N/c1ccc(F)cc1: 3.2
C#C/C=C\C=N\c1ccc(F)cc1: 0.0
C#C/C=C/C=N\c1ccc(F)cc1: 3.1
C#C/C=C/C=N/c1ccc(F)cc1: 0.0

C10H10F3NOS (±0.7 kcal/mol)

CS[C@@H](NC(=O)c1ccccc1)C(F)(F)F: 3.2
CS[C@@H](Cc1ccc(C(F)(F)F)cc1)N=O: 62.2
NCSC(=O)Cc1ccc(C(F)(F)F)cc1: 6.7
NCC(=S)OCc1ccc(C(F)(F)F)cc1: 23.9
O=C(CS)NCc1ccc(C(F)(F)F)cc1: 0.7
Nc1ccc(CC(=O)SCC(F)(F)F)cc1: 3.2
O=CN(CS)Cc1ccc(C(F)(F)F)cc1: 9.1
Nc1ccc(CSC(=O)CC(F)(F)F)cc1: 4.2
CSCC(=O)Nc1cccc(C(F)(F)F)c1: 0.0
CSCNC(=O)c1cccc(C(F)(F)F)c1: 2.2
N=C(Cc1ccc(C(F)(F)F)cc1)OCS: 15.7
CSc1cccc(C(=O)NCC(F)(F)F)c1: 0.2

C7H10O3S (±0.5 kcal/mol)

CC(=O)CCC(=O)C(=O)CS: 0.0
CS[C@@H](O)/C=C/C(=O)[C@@H]1CO1: 42.2
CCc1ccc(S(C)(=O)=O)o1: 16.6
C=C[C@@H](OC(C)=O)S/C=C\O: 14.2
C=CC(=O)CCC(=O)[S@@](C)=O: 28.1

C11H14O2 (±0.6 kcal/mol)

c1ccc(CCOC[C@@H]2CO2)cc1: 33.6
COCCc1cccc(C(C)=O)c1: 2.3
O[C@@H](c1ccccc1)[C@H]1CCCO1: 0.4
O=CC[C@@H](CCO)c1ccccc1: 1.9
OCC[C@@H]1CCC=C1c1ccco1: 17.7
OC[C@@H](O)/C=C/Cc1ccccc1: 10.1
C=CC/C=C/C=C/C=C/CC(=O)O: 25.0
CC#CCC(=O)/C=C(\O)C1CCC1: 47.3
CO[C@@H](C=O)CCc1ccccc1: 10.9
CC(=O)C[C@@H]1CCCc2ccoc21: 0.0
COCCc1cccc([C@@H]2CO2)c1: 32.5
CCc1cccc(C(=O)COC)c1: 6.2

C13H22N2O5 (±0.3 kcal/mol)

CCO[C@@H]1Cc2oc(OCC(C)(C)OC)nc2[C@H]1NO: 0.0
CCO[C@@H]1Cc2oc(OCC(C)(C)OC)nc2[C@@H]1NO: 0.5

C6H8FN5O2 (±0.2 kcal/mol)

O[C@@]1(/N=N/c2nnon2)CC[C@@H](F)C1: 0.3
O[C@@]1(/N=N/c2nnon2)CC[C@H](F)C1: 0.0